A relaxed molecule, computed positions (Å). Atoms in no particular order

Positions:
N1 -4.929 -1.688 0.864
C2 -2.385 -0.975 -1.710
H3 4.045 3.340 1.440
H4 4.760 2.436 2.891
C5 -2.518 -1.451 1.006
C6 -1.193 -0.979 -0.973
C7 -3.699 -1.416 0.263
C8 1.257 -0.345 -1.206
C9 -3.614 -1.184 -1.111
H10 -2.341 -0.796 -2.777
S11 1.712 -0.044 0.455
H12 -2.563 -1.658 2.068
H13 2.101 2.838 0.159
C14 0.058 -0.728 -1.681
H15 0.005 -0.854 -2.757
H16 -4.959 -1.495 1.852
H17 -0.399 -1.296 1.008
N18 2.762 2.367 -0.449
C19 3.127 1.100 0.121
H20 -5.720 -1.292 0.387
H21 4.077 0.313 1.935
C22 -1.289 -1.238 0.399
H23 -4.517 -1.176 -1.710
C24 3.859 1.242 1.421
H25 3.759 0.567 -0.594
H26 2.299 2.230 -1.337
C27 4.235 2.405 1.948
H28 2.070 -0.221 -1.914

Bonds of each atom but hydrogen, with their lengths:
N1: C7 1.396, H16 1.007, H20 1.005
C2: C6 1.401, C9 1.383, H10 1.083
C5: C7 1.396, H12 1.083, C22 1.387
C6: C2 1.401, C14 1.459, C22 1.400
C7: N1 1.396, C5 1.396, C9 1.396
C8: S11 1.748, C14 1.345, H28 1.085
C9: C2 1.383, C7 1.396, H23 1.084
S11: C8 1.748, C19 1.850
C14: C6 1.459, C8 1.345, H15 1.085
N18: H13 1.014, C19 1.436, H26 1.011
C19: S11 1.850, N18 1.436, C24 1.499, H25 1.093
C22: C5 1.387, C6 1.400, H17 1.080
C24: C19 1.499, H21 1.084, C27 1.331
C27: H3 1.081, H4 1.080, C24 1.331

Double bonds: C8=C14, C24=C27
Aromatic bonds: C2:C6, C2:C9, C5:C7, C5:C22, C6:C22, C7:C9

C19 [C@H]: H25, N18, S11 anticlockwise seen from C24
C8=C14 Z: S11 and C6 on the same side

SMILES: C=C[C@H](N)S/C=C\c1ccc(N)cc1

Atoms in the order of the SMILES: C27, C24, C19, N18, S11, C8, C14, C6, C2, C9, C7, N1, C5, C22